**Geometry, calculated (isolated molecules, Å, at the energy minimum)**

CC(C)CNS(=O)(=O)c1cccc(C(C)C)c1, C13H21NO2S:

38
C13H21NO2S
H -0.4104 2.3275 0.4040
H 2.6289 -1.6908 2.4284
H 0.7696 -3.8247 0.4936
C 0.6426 -2.4604 2.8624
H -1.0811 -3.6348 3.4724
H 1.8016 3.9960 -3.5447
H -1.5386 -1.1169 -1.8988
C 1.3323 3.0598 -3.2459
H 0.5504 1.1725 -1.5669
C 0.4153 3.2747 -2.0492
H 0.7631 2.6863 -4.0990
C -0.2189 1.9477 -1.6518
C -0.6661 -0.8972 1.3783
N -0.9685 2.0855 -0.4041
C -1.0732 -1.3852 -0.9616
C -0.6446 4.3248 -2.3508
H -0.1823 5.2864 -2.5708
C -1.2231 -0.5609 0.1463
H 0.3951 -3.9821 4.3819
C 0.2145 -2.9000 0.4035
C 0.0001 -3.7402 3.3954
H 0.4102 -1.6500 3.5573
H -0.2218 -3.2209 -1.6704
H -1.3278 4.4513 -1.5137
H 1.0237 3.6200 -1.2061
H 2.1207 2.3403 -3.0246
H 2.4435 -3.4173 2.1212
H -0.9290 1.6363 -2.4188
H 0.2107 -4.5821 2.7345
H 2.5674 -2.8314 3.7776
S -2.0927 0.9670 -0.0145
C 2.1614 -2.6051 2.7919
O -2.5707 1.3359 1.2777
H -1.2316 4.0258 -3.2212
C -0.3444 -2.5625 -0.8222
C 0.0593 -2.0759 1.5225
O -2.9590 0.8452 -1.1406
H -0.8266 -0.2448 2.2268

Rotational constants (GHz): 0.712, 0.215, 0.198

C=C(C)CC(=O)SCc1ccc(Cl)cc1, C12H13ClOS:

28
C12H13ClOS
C 1.0126 2.1206 2.6798
C -1.0456 -1.9946 -1.0676
C -0.1640 -0.7615 -0.9882
C -0.3015 -4.2121 -0.2823
C 0.1100 3.0907 3.0908
C 0.2033 2.3554 0.4116
C 1.0547 1.7562 1.3386
H -0.1045 -3.2878 -3.3595
H -1.6358 -2.0114 -0.1492
C -0.6947 3.3283 0.8500
H 1.0162 -4.3796 -2.5349
H -1.4402 4.4580 2.5259
H 1.6722 1.6600 3.4000
H 1.7465 0.9939 1.0090
C -0.7483 3.7019 2.1859
H -1.3621 3.8005 0.1405
H -1.7471 -1.8609 -1.8958
S -1.0273 0.7197 -1.4540
H 0.0336 2.7998 -1.6835
C 0.5342 -3.4063 -2.4821
H 1.1978 1.5178 -1.3033
H -0.8809 -4.0842 0.6217
C 0.2380 1.9521 -1.0323
C -0.2646 -3.2676 -1.2222
Cl 0.0547 3.5529 4.7591
H 0.2511 -5.1343 -0.3951
O 0.9874 -0.7717 -0.6312
H 1.3044 -2.6359 -2.5318

Rotational constants (GHz): 0.979, 0.195, 0.175

C/C(=C/C(F)(F)F)CO, C5H7F3O:

16
C5H7F3O
H 1.2095 -0.8250 -1.5432
H -0.9205 -2.1857 0.8801
H -0.3795 0.2622 2.1759
F -0.4859 1.8542 -1.4609
H 0.5430 -2.5545 -0.0512
C -0.5851 0.5137 1.1365
F 1.2029 1.3199 -2.6881
O -1.9913 0.3811 0.9803
H -2.2120 0.7115 0.1064
C 0.7226 -0.1004 -0.9064
H 0.6579 -1.9951 1.6249
H -0.2652 1.5405 0.9688
F 1.5133 2.1255 -0.7168
C 0.7411 1.2969 -1.4346
C 0.1397 -0.4591 0.2402
C 0.1095 -1.8858 0.6882

Rotational constants (GHz): 2.551, 1.095, 0.929

C/C(=C\C(F)(F)F)CO, C5H7F3O:

16
C5H7F3O
C 0.8752 0.3426 -0.3628
F 0.1672 0.3741 -2.6188
H -0.3550 -0.6237 2.3413
F 2.2577 0.6837 -2.2035
C -1.2738 -0.9680 -0.2799
F 1.3945 -1.2791 -2.0036
C -0.4184 0.2804 1.7338
H -1.0260 -1.3537 -1.2623
H -2.2082 -0.4098 -0.3541
H 0.3749 2.0428 1.8760
H 1.6177 0.9478 0.1348
H -1.4400 0.6607 1.8418
H -1.4553 -1.8120 0.3869
C -0.2001 -0.0944 0.2923
O 0.5226 1.1810 2.2697
C 1.1669 0.0275 -1.7916

Rotational constants (GHz): 2.642, 0.985, 0.830

O=C(NCl)Nc1ccncc1, C6H6ClN3O:

17
C6H6ClN3O
C -0.1566 -1.9302 -0.8609
H 1.6809 0.1071 -1.1651
H 2.5545 2.3494 -0.6082
C 1.1510 0.7439 -0.4789
C -0.0977 2.4459 1.2391
H -0.4858 -3.8618 -1.2139
H -0.5783 3.1374 1.9186
N -0.6469 -0.9056 -0.1122
C -0.6722 1.2101 0.9960
H -1.5979 0.9347 1.4839
O 0.8910 -1.9466 -1.4664
Cl -2.1316 -3.3898 0.2674
N -1.0231 -3.0342 -0.9949
C 1.6321 2.0081 -0.1565
N 1.0425 2.8625 0.6812
H -1.5245 -1.0634 0.3535
C -0.0375 0.3325 0.1171

Rotational constants (GHz): 2.444, 0.484, 0.406